Enthalpies of isomers (calculated, isolated molecules, 298.15 K)

**C8H7F3N2O2 (±0.03 eV)**

| isomer | enthalpy above the lowest of these (eV) |
| --- | --- |
| CC(=O)Nc1ccnc(OC(F)(F)F)c1 | 0.000 |
| O=C(COC(F)(F)F)Nc1ccccn1 | 0.097 |
| CC(=O)Cc1ccnc(OC(F)(F)F)n1 | 0.486 |
| O=C(NO)Nc1ccc(C(F)(F)F)cc1 | 1.243 |
| C=C(OC(F)(F)F)c1cc(/C=N\O)c[nH]1 | 2.712 |

**C11H18O2 (±0.02 eV)**

| isomer | enthalpy above the lowest of these (eV) |
| --- | --- |
| COC(=O)[C@@]12CCCC[C@@H]1CCC2 | 0.000 |
| C=C/C=C(\C(=O)COC)C(C)(C)C | 2.250 |
| CC#CCC(OC)(OC)C1CCC1 | 3.650 |

**C6H7NO2 (±0.008 eV)**

| isomer | enthalpy above the lowest of these (eV) |
| --- | --- |
| C=C[C@@H](OC#N)[C@@H]1CO1 | 0.000 |
| C=C[C@@H](OC#N)[C@H]1CO1 | 0.012 |

**C2H6FNSi (±0.007 eV)**

| isomer | enthalpy above the lowest of these (eV) |
| --- | --- |
| F[C@@H]1N[C@@H]1[SiH3] | 0.000 |
| F[C@@H]1N[C@H]1[SiH3] | 0.004 |

**C4H7NO2S (±0.008 eV)**

| isomer | enthalpy above the lowest of these (eV) |
| --- | --- |
| COC(=O)[C@@H]1N[C@H]1S | 0.000 |
| COC(=O)[C@@H]1N[C@@H]1S | 0.020 |

**C7H12N2 (±0.008 eV)**

| isomer | enthalpy above the lowest of these (eV) |
| --- | --- |
| C#CC/C=N/CN(C)C | 0.000 |
| C#CC/C=N\CN(C)C | 0.116 |

**C15H16FN5O2 (±0.04 eV)**

| isomer | enthalpy above the lowest of these (eV) |
| --- | --- |
| COC(=O)/C(=N\c1ncc(C(C)(C)CF)cn1)c1cnccn1 | 0.000 |
| CC(C)(C)CN(C#Cc1cc(O)nnc1O)c1cncnc1F | 1.640 |

**C8H8N6O2 (±0.03 eV)**

| isomer | enthalpy above the lowest of these (eV) |
| --- | --- |
| CC(=O)Nc1nc(NO)nc2ccnnc12 | 0.000 |
| CC(=O)Nc1nnc2n[nH]nc2c1C(C)=O | 0.043 |
| CC(=O)c1nnc(COc2cnncn2)[nH]1 | 0.079 |
| O=C(N[C@@H]1CCc2nnoc21)n1cncn1 | 0.375 |
| C=Cn1nnnc1NC(=O)Nc1ccco1 | 0.399 |
| O=C(Nc1cn[nH]c1)c1ncc(NO)cn1 | 0.477 |
| O=C(C/C(=N/O)c1c[nH]nn1)c1ncc[nH]1 | 0.728 |
| O=C(CO)/C(=C/n1cnnn1)c1cc[nH]n1 | 1.143 |
| O/N=C\c1cc(O/C=C\c2nnc[nH]2)n[nH]1 | 1.625 |
| O/N=C\[C@@H](Oc1c[nH]cn1)c1cnncn1 | 1.935 |
| C#CN(O)c1nc(C#N)nn1C(=O)NCC | 2.378 |
| CN[C@@H](c1cncc2ncnnc12)[N+](=O)[O-] | 2.640 |